A molecule relaxed and distorted: computed positions (Å); atoms in the order of the SMILES, hydrogens last

O=C1[C@H](O)CC[C@H]1c1ccc([N+](=O)[O-])cc1:

Relaxed:
Positions:
O1 0.93 1.71 -1.90
C2 0.33 1.84 -0.86
C3 -0.61 2.99 -0.57
O4 -0.28 4.14 -1.28
C5 -0.53 3.11 0.94
C6 -0.51 1.64 1.38
C7 0.47 0.98 0.40
C8 0.35 -0.51 0.17
C9 -0.52 -1.29 0.93
C10 -0.61 -2.66 0.71
C11 0.18 -3.24 -0.26
N12 0.09 -4.68 -0.49
O13 -0.69 -5.32 0.20
O14 0.80 -5.16 -1.36
C15 1.06 -2.49 -1.04
C16 1.14 -1.12 -0.81
H17 -1.62 2.63 -0.83
H18 0.16 3.85 -2.09
H19 -1.36 3.67 1.37
H20 0.40 3.61 1.20
H21 -1.51 1.22 1.26
H22 -0.21 1.51 2.42
H23 1.49 1.18 0.74
H24 -1.13 -0.85 1.69
H25 -1.28 -3.28 1.29
H26 1.66 -2.97 -1.79
H27 1.81 -0.52 -1.40

1.09 eV higher:
Positions:
O1 0.93 1.71 -1.90
C2 0.33 1.84 -0.86
C3 -0.61 2.99 -0.57
O4 -0.28 4.14 -1.28
C5 -0.53 3.11 0.94
C6 -0.51 1.64 1.38
C7 0.47 0.98 0.40
C8 0.24 -0.60 0.26
C9 -0.52 -1.29 0.93
C10 -0.61 -2.66 0.71
C11 0.18 -3.24 -0.26
N12 0.09 -4.68 -0.49
O13 -0.69 -5.32 0.20
O14 0.80 -5.16 -1.36
C15 1.06 -2.49 -1.04
C16 1.14 -1.12 -0.81
H17 -1.62 2.63 -0.83
H18 0.16 3.85 -2.09
H19 -1.36 3.67 1.37
H20 0.40 3.61 1.20
H21 -1.51 1.22 1.26
H22 -0.21 1.51 2.42
H23 1.49 1.18 0.74
H24 -1.13 -0.85 1.69
H25 -1.28 -3.28 1.29
H26 1.66 -2.97 -1.79
H27 1.81 -0.52 -1.40